Computed geometry and vibrations of C[C@@H](Br)O[C@@H]1[C@@H](CN)NCC[C@H]1C(=O)O[C@@H](N)NC(C)(C)C, C14H29BrN4O3 (isolated molecules, Å, at the energy minimum)

51
C[C@@H](Br)O[C@@H]1[C@@H](CN)NCC[C@H]1C(=O)O[C@@H](N)NC(C)(C)C C14H29BrN4O3
H -2.92 0.78 -4.13
Br -1.11 3.03 0.14
C 0.57 0.49 2.41
H -0.36 0.02 4.12
C -2.46 -0.83 -2.79
H 3.35 1.50 1.86
C -2.53 -0.24 -4.19
H -1.88 -3.94 -1.72
H 0.87 1.39 1.88
C -1.33 -0.73 -0.55
C -1.36 3.38 -2.68
H 2.37 -1.22 5.04
H -0.68 4.22 -2.54
H -1.06 -2.70 0.30
H -2.26 -0.58 0.01
H -0.48 -0.09 -2.42
C -1.45 -0.09 -1.92
H 1.88 -0.77 1.65
N -1.21 -0.20 -4.80
O 0.87 0.18 -0.23
H -3.26 -0.83 -4.76
C -1.06 -2.24 -0.69
H -0.01 1.91 -1.79
N -0.02 0.85 3.65
H 3.63 -2.05 3.02
H 4.86 -0.83 3.33
C -1.03 2.27 -1.72
O -1.95 1.25 -1.85
H 3.62 0.01 5.30
C 3.26 1.37 2.94
C -0.19 -0.15 0.25
N -2.08 -2.23 -2.88
O -0.45 -0.13 1.56
H 1.92 0.48 5.17
H -0.08 -2.38 -1.13
H -3.45 -0.70 -2.32
C -2.10 -2.89 -1.58
H -0.78 1.49 3.51
H -2.38 3.72 -2.52
C 2.84 -0.06 3.29
H -2.72 -2.70 -3.51
H -3.09 -2.81 -1.10
H 2.53 2.09 3.31
H -0.82 -1.13 -4.82
H -1.26 3.00 -3.69
N 1.61 -0.49 2.59
H 4.10 -0.92 1.75
C 2.67 -0.20 4.80
H 4.22 1.60 3.40
H -1.27 0.12 -5.76
C 3.92 -1.03 2.82

Harmonic vibrations (cm^-1): 14, 25, 28, 38, 49, 63, 70, 87, 117, 131, 136, 148, 172, 193, 209, 219, 236, 248, 259, 270, 279, 297, 304, 306, 313, 341, 347, 352, 356, 367, 377, 397, 432, 439, 458, 471, 473, 502, 560, 572, 584, 620, 653, 734, 772, 781, 811, 834, 858, 867, 877, 903, 914, 923, 936, 942, 945, 947, 961, 970, 1000, 1022, 1027, 1038, 1051, 1060, 1068, 1087, 1112, 1118, 1137, 1143, 1165, 1171, 1177, 1199, 1204, 1224, 1229, 1242, 1254, 1260, 1278, 1282, 1288, 1310, 1315, 1328, 1347, 1370, 1375, 1384, 1390, 1396, 1399, 1405, 1420, 1424, 1433, 1434, 1445, 1455, 1482, 1487, 1488, 1493, 1494, 1496, 1498, 1506, 1509, 1510, 1522, 1532, 1551, 1648, 1654, 1758, 2939, 2948, 2962, 3027, 3030, 3038, 3044, 3046, 3068, 3070, 3089, 3089, 3101, 3103, 3104, 3108, 3110, 3115, 3118, 3123, 3130, 3145, 3155, 3505, 3513, 3514, 3516, 3595, 3614
Zero-point energy: 12.182 eV
Entropy at 298.15 K (vibrations below 60 cm^-1 counted as 60): 698.6 J/(mol K)
Rotational constants (GHz): 0.322, 0.143, 0.113